Calculated conformers (isolated molecules, atoms numbered as in the SMILES, hydrogens last, from a machine-learned potential, ±0.004 eV)

c1cc(CCn2cnc3c2CCOCC3)c2ccnnc2c1

conformer: shape | ΔE (eV)
1: C2-C3-C4-C5 97°; C3-C4-C5-N6 -57°; C4-C5-N6-C7 -73° | 0.000
2: C2-C3-C4-C5 -93°; C3-C4-C5-N6 62°; C4-C5-N6-C7 -92° | 0.058
3: C2-C3-C4-C5 -91°; C3-C4-C5-N6 -69°; C4-C5-N6-C7 -79° | 0.071
4: C2-C3-C4-C5 88°; C3-C4-C5-N6 64°; C4-C5-N6-C7 82° | 0.073
5: C2-C3-C4-C5 -98°; C3-C4-C5-N6 -179°; C4-C5-N6-C7 104° | 0.106

O=N[C@H](S)C[C@H]1CO1

1: O1-N2-C3-S4 -103°; N2-C3-S4-H10 68°; N2-C3-C5-C6 -67°; C3-C5-C6-C7 -142° | 0.000
2: O1-N2-C3-S4 -107°; N2-C3-S4-H10 -69°; N2-C3-C5-C6 -68°; C3-C5-C6-C7 -140° | 0.009
3: O1-N2-C3-S4 -107°; N2-C3-S4-H10 68°; N2-C3-C5-C6 -68°; C3-C5-C6-C7 92° | 0.013
4: O1-N2-C3-S4 -110°; N2-C3-S4-H10 -71°; N2-C3-C5-C6 -66°; C3-C5-C6-C7 93° | 0.019
5: O1-N2-C3-S4 -18°; N2-C3-S4-H10 46°; N2-C3-C5-C6 -66°; C3-C5-C6-C7 -140° | 0.029

O=N[C@H](S)C[C@@H]1CO1

1: O1-N2-C3-S4 -107°; N2-C3-S4-H10 74°; N2-C3-C5-C6 -174°; C3-C5-C6-C7 139° | 0.000
2: O1-N2-C3-S4 -109°; N2-C3-S4-H10 -64°; N2-C3-C5-C6 -175°; C3-C5-C6-C7 140° | 0.002
3: O1-N2-C3-S4 -16°; N2-C3-S4-H10 49°; N2-C3-C5-C6 -164°; C3-C5-C6-C7 139° | 0.012
4: O1-N2-C3-S4 -106°; N2-C3-S4-H10 69°; N2-C3-C5-C6 -64°; C3-C5-C6-C7 -90° | 0.022
5: O1-N2-C3-S4 -107°; N2-C3-S4-H10 66°; N2-C3-C5-C6 -179°; C3-C5-C6-C7 -100° | 0.023

CCO[C@H]1CN[C@H](Cl)[C@H](C[C@H]2CCCSC2)C1

1: C1-C2-O3-C4 -179°; C2-O3-C4-C5 161°; C7-C9-C10-C11 176°; C9-C10-C11-C12 177° | 0.000
2: C1-C2-O3-C4 -177°; C2-O3-C4-C5 169°; C7-C9-C10-C11 54°; C9-C10-C11-C12 57° | 0.023
3: C1-C2-O3-C4 85°; C2-O3-C4-C5 83°; C7-C9-C10-C11 55°; C9-C10-C11-C12 56° | 0.032
4: C1-C2-O3-C4 -75°; C2-O3-C4-C5 169°; C7-C9-C10-C11 178°; C9-C10-C11-C12 176° | 0.070
5: C1-C2-O3-C4 -111°; C2-O3-C4-C5 64°; C7-C9-C10-C11 138°; C9-C10-C11-C12 61° | 0.124